**Effects of one substituent, calculated (gas phase, 298.15 K, machine-learned potential, ±0.5 kcal/mol)**

**Bond dissociation enthalpy**

substituent: molecule, product, bond dissociation enthalpy (kcal/mol)
- 4-aminophenyl: Nc1ccc(-c2ccc(C3CO3)[nH]2)cc1, Nc1ccc(C2=CC=C(C3CO3)[N]2)cc1 + [H], 83.9
- phenyl: c1ccc(-c2ccc(C3CO3)[nH]2)cc1, C1=C(c2ccccc2)[N]C(C2CO2)=C1 + [H], 86.3
- 4-cyanophenyl: N#Cc1ccc(-c2ccc(C3CO3)[nH]2)cc1, N#Cc1ccc(C2=CC=C(C3CO3)[N]2)cc1 + [H], 87.1
- propynyl: CC#Cc1ccc(C2CO2)[nH]1, CC#CC1=CC=C(C2CO2)[N]1 + [H], 89.4
- dimethylphosphino: CP(C)c1ccc(C2CO2)[nH]1, CP(C)C1=CC=C(C2CO2)[N]1 + [H], 89.8
- H: c1c[nH]c(C2CO2)c1, C1=C[N]C(C2CO2)=C1 + [H], 92.7
- nitro: O=[N+]([O-])c1ccc(C2CO2)[nH]1, O=[N+]([O-])C1=CC=C(C2CO2)[N]1 + [H], 96.8

**Deprotonation enthalpy**

substituent: molecule, product, deprotonation enthalpy (kcal/mol)
- carboxy: C=C(C)C(=O)CCC(=O)C(=O)O, C=C(C)C(=O)C[CH-]C(=O)C(=O)O, 331.6
- chloro: C=C(C)C(=O)CCC(=O)Cl, C=C(C)C(=O)C[CH-]C(=O)Cl, 343.0
- 2-oxopropyl: C=C(C)C(=O)CCC(=O)CC(C)=O, C=C(C)C(=O)C[CH-]C(=O)CC(C)=O, 347.6
- H: C=C(C)C(=O)CCC=O, C=C(C)C(=O)C[CH-]C=O, 352.9
- 4-aminophenyl: C=C(C)C(=O)CCC(=O)c1ccc(N)cc1, C=C(C)C(=O)C[CH-]C(=O)c1ccc(N)cc1, 353.5
- methoxy: C=C(C)C(=O)CCC(=O)OC, C=C(C)C(=O)C[CH-]C(=O)OC, 361.7

**Loss of hydrogen bromide**

substituent: molecule, product, reaction enthalpy (kcal/mol)
- ethynyl: C#CC(Br)CC, C#CC=CC + Br, 11.3
- carboxy: CCC(Br)C(=O)O, CC=CC(=O)O + Br, 11.3
- formyl: CCC(Br)C=O, CC=CC=O + Br, 11.7
- nitro: CCC(Br)[N+](=O)[O-], CC=C[N+](=O)[O-] + Br, 12.3
- 2-furyl: CCC(Br)c1ccco1, CC=Cc1ccco1 + Br, 12.6
- vinyl: C=CC(Br)CC, C=CC=CC + Br, 12.8
- 2-thienyl: CCC(Br)c1cccs1, CC=Cc1cccs1 + Br, 13.1
- acetyl: CCC(Br)C(C)=O, CC=CC(C)=O + Br, 13.1
- isopropenyl: C=C(C)C(Br)CC, C=C(C)C=CC + Br, 13.4
- 4-cyanophenyl: CCC(Br)c1ccc(C#N)cc1, CC=Cc1ccc(C#N)cc1 + Br, 13.5
- chloro: CCC(Cl)Br, CC=CCl + Br, 13.9
- trifluoromethyl: CCC(Br)C(F)(F)F, CC=CC(F)(F)F + Br, 14.2
- 4-methoxyphenyl: CCC(Br)c1ccc(OC)cc1, CC=Cc1ccc(OC)cc1 + Br, 14.4
- mercapto: CCC(S)Br, CC=CS + Br, 14.7
- 4-aminophenyl: CCC(Br)c1ccc(N)cc1, CC=Cc1ccc(N)cc1 + Br, 14.7
- dihydroxyboryl: CCC(Br)B(O)O, CC=CB(O)O + Br, 15.3
- dimethylphosphino: CCC(Br)P(C)C, CC=CP(C)C + Br, 16.3
- phenoxy: CCC(Br)Oc1ccccc1, CC=COc1ccccc1 + Br, 17.6
- ethyl: CCC(Br)CC, CC=CCC + Br, 17.9
- dimethylamino: CCC(Br)N(C)C, CC=CN(C)C + Br, 19.9